Reaction thermochemistry (computed, gas phase, 298.15 K, ±0.02 eV)

reaction	type	heat of reaction (eV)
CC(C)CC=CCS + ClCl (chlorine) → CC(CCl)CC=CCS + Cl (hydrogen chloride)	chlorination of a saturated carbon	-1.233
CC(C)CC=CCS + C=CC=C (1,3-butadiene) → CC(C)CC1CC=CCC1CS	Diels-Alder reaction with 1,3-butadiene	-1.630
O=C(O)C(=O)CF + CO (methanol) → COC(O)(CF)C(=O)O	addition of methanol to the carbonyl group	-0.635
O=C(O)C(=O)CF + C (methane) → CC(=O)C(=O)O (pyruvic acid) + CF (fluoromethane)	exchange of groups with methane	-0.030
CSC=NN + OO (hydrogen peroxide) → CS(=O)C=NN + O (water)	oxidation of the sulfur atom with hydrogen peroxide	-2.063
CSC=NN + ClCl (chlorine) → NN=CSCCl + Cl (hydrogen chloride)	chlorination of a saturated carbon	-1.042
N#CCC=[O+][O-] + C (methane) → C#N (hydrogen cyanide) + CCC=[O+][O-]	exchange of groups with methane	0.217
N#CCC=[O+][O-] + O (water) → NC(=O)CC=[O+][O-]	addition of water to the C≡N bond	-1.063
NCc1cnc[nH]1 + ClCl (chlorine) → NCc1[nH]cnc1Cl + Cl (hydrogen chloride)	chlorination of the aromatic ring	-1.246
NCc1cnc[nH]1 + ClCl (chlorine) → NCc1cnc(Cl)[nH]1 + Cl (hydrogen chloride)	chlorination of the aromatic ring	-1.201
CCC1COC(CN)C1 + ClCl (chlorine) → CCC1CC(CN)OC1Cl + Cl (hydrogen chloride)	chlorination of a saturated carbon	-1.570
CCC1COC(CN)C1 + ClCl (chlorine) → CCC1COC(CN)C1Cl + Cl (hydrogen chloride)	chlorination of a saturated carbon	-1.309